**Calculated conformers (isolated molecules, atoms numbered as in the SMILES, hydrogens last, ±0.4 kJ/mol)**

**C=C[C@](O)(C#N)CN**

conformer,shape,relative energy (kJ/mol)
1,C1-C2-C3-O4 -4°; C2-C3-O4-H12 160°; C2-C3-C7-N8 -175°; C3-C7-N8-H15 159°; hydrogen bond O4-H···N8 2.13 Å,0.00
2,C1-C2-C3-O4 -5°; C2-C3-O4-H12 88°; C2-C3-C7-N8 -73°; C3-C7-N8-H15 79°; hydrogen bond O4-H···N8 2.07 Å,5.56
3,C1-C2-C3-O4 -130°; C2-C3-O4-H12 163°; C2-C3-C7-N8 -172°; C3-C7-N8-H15 160°; hydrogen bond O4-H···N8 2.12 Å,6.70
4,C1-C2-C3-O4 126°; C2-C3-O4-H12 -54°; C2-C3-C7-N8 65°; C3-C7-N8-H15 64°,7.97
5,C1-C2-C3-O4 115°; C2-C3-O4-H12 -48°; C2-C3-C7-N8 -59°; C3-C7-N8-H15 -69°,10.38

16
C=C[C@](O)(C#N)CN conformer 1, 0.00 kJ/mol
C -1.662 -0.934 1.714
C -1.098 -0.983 0.512
C -0.331 0.163 -0.086
O -0.387 1.285 0.750
C -0.912 0.491 -1.419
N -1.300 0.736 -2.481
C 1.139 -0.226 -0.313
N 1.855 0.959 -0.769
H -2.187 -1.791 2.108
H -1.612 -0.038 2.313
H -1.156 -1.872 -0.103
H 0.365 1.831 0.477
H 1.532 -0.524 0.657
H 1.193 -1.080 -0.993
H 2.847 0.871 -0.608
H 1.715 1.110 -1.759

16
C=C[C@](O)(C#N)CN conformer 2, 5.56 kJ/mol
C 1.618 1.286 0.832
C 1.193 0.506 -0.156
C 0.251 -0.661 0.053
O -0.037 -0.892 1.406
C 0.877 -1.878 -0.502
N 1.356 -2.806 -0.998
C -1.067 -0.408 -0.709
N -1.794 0.621 0.021
H 1.331 1.087 1.854
H 2.274 2.121 0.635
H 1.497 0.683 -1.182
H -0.805 -0.325 1.579
H -0.845 -0.164 -1.750
H -1.651 -1.327 -0.687
H -1.426 1.541 -0.178
H -2.774 0.616 -0.218

16
C=C[C@](O)(C#N)CN conformer 3, 6.70 kJ/mol
C -0.268 1.118 -2.058
C 0.741 0.654 -1.327
C 0.604 -0.041 0.000
O 1.500 0.578 0.893
C 0.983 -1.474 -0.169
N 1.229 -2.601 -0.265
C -0.807 -0.012 0.596
N -0.728 -0.562 1.945
H -0.079 1.611 -2.999
H -1.300 1.024 -1.751
H 1.764 0.761 -1.662
H 1.201 0.303 1.773
H -1.104 1.033 0.661
H -1.502 -0.539 -0.062
H -1.520 -0.278 2.501
H -0.714 -1.573 1.923

16
C=C[C@](O)(C#N)CN conformer 4, 7.97 kJ/mol
C 0.455 0.391 -2.049
C 0.476 -0.483 -1.045
C -0.462 -0.497 0.130
O -1.085 -1.764 0.260
C -1.482 0.568 0.004
N -2.262 1.418 -0.084
C 0.307 -0.286 1.451
N 0.946 0.998 1.613
H 1.174 0.326 -2.852
H -0.276 1.187 -2.091
H 1.210 -1.280 -1.013
H -1.499 -1.987 -0.578
H -0.397 -0.449 2.265
H 1.054 -1.079 1.500
H 0.264 1.744 1.642
H 1.577 1.193 0.847

**ONc1ccc2nc[nH]c2c1**

conformer,shape,relative energy (kJ/mol)
1,H12-O1-N2-C3 -124°; O1-N2-C3-C4 -162°,0.00
2,H12-O1-N2-C3 -124°; O1-N2-C3-C4 37°,4.43
3,H12-O1-N2-C3 52°; O1-N2-C3-C4 -155°,9.89

18
ONc1ccc2nc[nH]c2c1 conformer 1, 0.00 kJ/mol
O -2.522 1.386 1.780
N -2.499 1.038 0.400
C -1.225 0.559 0.003
C -0.958 0.563 -1.383
C 0.218 0.049 -1.892
C 1.147 -0.481 -0.993
N 2.389 -1.053 -1.229
C 2.830 -1.372 -0.045
N 1.962 -1.048 0.968
C 0.861 -0.470 0.378
C -0.320 0.046 0.914
H -3.242 0.850 2.119
H -2.710 1.897 -0.093
H -1.705 0.968 -2.054
H 0.418 0.052 -2.953
H 3.776 -1.844 0.159
H 2.109 -1.206 1.947
H -0.528 0.064 1.972

18
ONc1ccc2nc[nH]c2c1 conformer 2, 4.43 kJ/mol
O -1.515 -2.335 -2.261
N -0.967 -2.341 -0.944
C -0.560 -1.041 -0.547
C -1.312 0.086 -0.923
C -0.984 1.349 -0.463
C 0.106 1.482 0.396
N 0.639 2.618 0.993
C 1.651 2.177 1.685
N 1.833 0.820 1.590
C 0.842 0.345 0.760
C 0.539 -0.931 0.295
H -2.384 -2.721 -2.130
H -0.158 -2.946 -1.002
H -2.145 -0.050 -1.593
H -1.557 2.216 -0.759
H 2.304 2.788 2.285
H 2.550 0.286 2.042
H 1.119 -1.801 0.574

18
ONc1ccc2nc[nH]c2c1 conformer 3, 9.89 kJ/mol
O 0.119 -0.844 -3.334
N -0.066 -1.679 -2.210
C 0.001 -0.992 -0.980
C 0.366 -1.735 0.164
C 0.389 -1.161 1.419
C 0.046 0.189 1.533
N -0.010 1.002 2.656
C -0.388 2.162 2.198
N -0.584 2.177 0.840
C -0.310 0.908 0.384
C -0.344 0.348 -0.893
H 0.937 -0.352 -3.176
H 0.623 -2.418 -2.255
H 0.626 -2.779 0.044
H 0.669 -1.733 2.291
H -0.542 3.044 2.795
H -0.887 2.961 0.293
H -0.644 0.902 -1.769

**C#CCO[C@H]1[C@H](NO)[C@@](O)(OC)O[C@]1(C)[C@H](F)[C@H](O)C(=O)O**

conformer,shape,relative energy (kJ/mol)
1,C2-C3-O4-C5 176°; C3-O4-C5-C6 71°; C5-C6-N7-O8 -177°; C6-N7-O8-H29 -120°; C6-C9-O10-H30 52°; hydrogen bond N7-H···O21 2.19 Å; hydrogen bond O10-H···O8 2.00 Å,0.00
2,C2-C3-O4-C5 65°; C3-O4-C5-C6 108°; C5-C6-N7-O8 -35°; C6-N7-O8-H29 -83°; C6-C9-O10-H30 -146°; hydrogen bond O8-H···O10 2.18 Å; hydrogen bond O10-H···O21 1.84 Å,2.56
3,C2-C3-O4-C5 63°; C3-O4-C5-C6 101°; C5-C6-N7-O8 170°; C6-N7-O8-H29 -127°; C6-C9-O10-H30 -166°; hydrogen bond O19-H···O21 2.06 Å,4.28
4,C2-C3-O4-C5 -59°; C3-O4-C5-C6 131°; C5-C6-N7-O8 74°; C6-N7-O8-H29 127°; C6-C9-O10-H30 153°; hydrogen bond O19-H···O21 1.96 Å; hydrogen bond O22-H···O13 1.74 Å,9.17

**C#CCO[C@H]1[C@H](NO)[C@@](O)(OC)O[C@@]1(C)[C@H](F)[C@H](O)C(=O)O**

conformer,shape,relative energy (kJ/mol)
1,C2-C3-O4-C5 -67°; C3-O4-C5-C6 134°; C5-C6-N7-O8 157°; C6-N7-O8-H29 111°; C6-C9-O10-H30 36°; hydrogen bond O19-H···O21 1.93 Å,0.00
2,C2-C3-O4-C5 66°; C3-O4-C5-C6 81°; C5-C6-N7-O8 174°; C6-N7-O8-H29 47°; C6-C9-O10-H30 -139°,0.67
3,C2-C3-O4-C5 174°; C3-O4-C5-C6 72°; C5-C6-N7-O8 -172°; C6-N7-O8-H29 -120°; C6-C9-O10-H30 73°; hydrogen bond O10-H···O8 2.20 Å; hydrogen bond O19-H···O21 2.07 Å,4.45
4,C2-C3-O4-C5 174°; C3-O4-C5-C6 77°; C5-C6-N7-O8 169°; C6-N7-O8-H29 -127°; C6-C9-O10-H30 -169°; hydrogen bond O19-H···O21 2.13 Å,4.92
5,C2-C3-O4-C5 68°; C3-O4-C5-C6 89°; C5-C6-N7-O8 174°; C6-N7-O8-H29 -123°; C6-C9-O10-H30 -124°; hydrogen bond O19-H···O4 1.81 Å,8.72

**C#CCO[C@H]1[C@H](NO)[C@@](O)(OC)O[C@@]1(C)[C@@H](F)[C@@H](O)C(=O)O**

conformer,shape,relative energy (kJ/mol)
1,C2-C3-O4-C5 68°; C3-O4-C5-C6 91°; C5-C6-N7-O8 172°; C6-N7-O8-H29 -126°; C6-C9-O10-H30 168°; hydrogen bond O19-H···O4 2.05 Å,0.00
2,C2-C3-O4-C5 70°; C3-O4-C5-C6 93°; C5-C6-N7-O8 -53°; C6-N7-O8-H29 -53°; C6-C9-O10-H30 169°; hydrogen bond O8-H···O10 1.94 Å; hydrogen bond O19-H···O21 2.10 Å,7.25
3,C2-C3-O4-C5 67°; C3-O4-C5-C6 82°; C5-C6-N7-O8 -56°; C6-N7-O8-H29 128°; C6-C9-O10-H30 -151°; hydrogen bond O19-H···O21 1.98 Å; hydrogen bond O22-H···O11 1.87 Å; hydrogen bond O22-H···O13 2.26 Å,11.60
4,C2-C3-O4-C5 64°; C3-O4-C5-C6 110°; C5-C6-N7-O8 55°; C6-N7-O8-H29 126°; C6-C9-O10-H30 172°; hydrogen bond O19-H···O21 2.15 Å,16.62
5,C2-C3-O4-C5 68°; C3-O4-C5-C6 80°; C5-C6-N7-O8 -177°; C6-N7-O8-H29 -124°; C6-C9-O10-H30 71°; hydrogen bond O10-H···O8 2.15 Å,22.01

**O=C(c1ccccc1)[C@H]1CCC[C@H]2CCN[C@H]2C1**

conformer,shape,relative energy (kJ/mol)
1,O1-C2-C3-C4 2°; O1-C2-C9-C10 -101°,0.00
2,O1-C2-C3-C4 180°; O1-C2-C9-C10 -19°,0.87
3,O1-C2-C3-C4 2°; O1-C2-C9-C10 -99°,2.18